# Calculated bonds broken and formed (isolated molecules, 298.15 K, bond dissociation enthalpies in kJ/mol, ±2 kJ/mol)

C1=CC(c2ccncc2)CC1 + hydrogen peroxide (OO) -> OC1C=CC(c2ccncc2)C1 + water (O); broken C-H in C1=CC(c2ccncc2)CC1 354.5, O-O in hydrogen peroxide (OO) 209.5; formed C-O in OC1C=CC(c2ccncc2)C1 336.6, H-O in water (O) 496.4; ΔH 564.0 - 833.0 = -269.0 kJ/mol

CC(C)C1CCC(C(=O)O)CC1 + ammonia (N) -> hydroxylamine (NO) + CC(C)C1CCC(C=O)CC1; broken O-C in CC(C)C1CCC(C(=O)O)CC1 456.5, N-H in ammonia (N) 448.6; formed O-N in hydroxylamine (NO) 265.9, C-H in CC(C)C1CCC(C=O)CC1 372.8; ΔH 905.1 - 638.7 = 266.4 kJ/mol